Calculated forces (±0.00018 hartree/bohr), one bond to hydrogen stretched or pressed. Atoms in the order of the SMILES, hydrogens last

molecule                          bond     relaxed length (bohr)  length (bohr)  force on H, away from its neighbour (hartree/bohr)  energy above the relaxed shape (hartree)
Cc1ccc([C@@H](C=O)/C=C\C2CC2)cc1  C11–H25  2.041                  2.245          -0.0537                                             0.0061
C=C(C)[C@@H](Cl)CCBr              C6–H15   2.064                  2.270          -0.0504                                             0.0057
COCOC(=O)/C=C/c1ccncc1            C13–H24  2.045                  2.248          -0.0533                                             0.0060